**Isomers of C8H8N2O2 (calculated, isolated molecules, 298.15 K, ±0.02 eV)**

isomer	relative enthalpy (eV)
NC(=O)c1cccc(/C=N/O)c1	0.000
COc1coc2c(C)ncnc12	0.218
C=C/C(=N\O)c1ccc(O)cn1	1.388